Computed heats of reaction (gas phase, 298.15 K, machine-learned potential, ±4 kJ/mol):

reaction	type	heat of reaction (kJ/mol)	ΔG (kJ/mol)
O=C(CCl)NC(=COC(F)(F)F)C(S)Sc1nnno1 + hydrogen chloride, Cl = CC(=O)NC(=COC(F)(F)F)C(S)Sc1nnno1 + chlorine, ClCl	reverse of the chlorination of a saturated carbon	100	97
CC(=O)NC(=COC(F)(F)F)C(S)S(=O)c1nnno1 + water, O = CC(=O)NC(=COC(F)(F)F)C(S)Sc1nnno1 + hydrogen peroxide, OO	reverse of the oxidation of the sulfur atom with hydrogen peroxide	171	168
CC(=O)NC(=NC1CCOC1)c1nc(N)nc2snnc12 + 2 water, O = CC(=O)NC(=NC1CCOC1)c1nc([N+](=O)[O-])nc2snnc12 + 3 hydrogen, [H][H]	reverse of the reduction of the nitro group with hydrogen	540	529
CC(=O)NC(=NC1COCC1Cl)c1nc([N+](=O)[O-])nc2snnc12 + hydrogen chloride, Cl = CC(=O)NC(=NC1CCOC1)c1nc([N+](=O)[O-])nc2snnc12 + chlorine, ClCl	reverse of the chlorination of a saturated carbon	117	117
CC(=O)NC(C(N)=O)(c1ccc(C(=O)O)c(C(C)=O)c1)S(N)(=O)=O + water, O = CC(=O)NC(C(N)=O)(c1ccc(C=O)c(C(C)=O)c1)S(N)(=O)=O + hydrogen peroxide, OO	reverse of the oxidation of the C(=O)-H group with hydrogen peroxide	354	346
CC(=O)NC(C(N)=O)(c1ccc(C(O)C#N)c(C(C)=O)c1)S(N)(=O)=O = CC(=O)NC(C(N)=O)(c1ccc(C=O)c(C(C)=O)c1)S(N)(=O)=O + hydrogen cyanide, C#N	reverse of the addition of hydrogen cyanide to the carbonyl group	60	10
CC(=O)NC(C)c1nnoc1Cl + hydrogen chloride, Cl = CC(=O)NC(C)c1conn1 + chlorine, ClCl	reverse of the chlorination of the aromatic ring	100	98
acetic acid, CC(=O)O + CC(N)c1conn1 = CC(=O)NC(C)c1conn1 + water, O	reverse of the hydrolysis of the C(=O)-N bond	-23	-17
CNC(=O)c1cccc2c1c(C(F)=NO)nn2C(F)(F)NC(C)=O + water, O = CC(=O)NC(F)(F)n1nc(C(F)=NO)c2c(C(=O)O)cccc21 + methylamine, CN	reverse of the condensation of the acid with methylamine	32	29
COC(=O)c1cccc2c1c(C(F)=NO)nn2C(F)(F)NC(C)=O + water, O = CC(=O)NC(F)(F)n1nc(C(F)=NO)c2c(C(=O)O)cccc21 + methanol, CO	reverse of the esterification with methanol	23	16
CC(=O)NC(N)ON=Cc1c(Cl)c(F)cn1P(C)C + hydrogen chloride, Cl = CC(=O)NC(N)ON=Cc1cc(F)cn1P(C)C + chlorine, ClCl	reverse of the chlorination of the aromatic ring	107	103
C=NOC(N)NC(C)=O + Cc1cc(F)cn1P(C)C = CC(=O)NC(N)ON=Cc1cc(F)cn1P(C)C + methane, C	reverse of the exchange of groups with methane	-37	-19
ethane, CC + NC(NC=O)c1ccccc1S = CC(=O)NC(N)c1ccccc1S + methane, C	reverse of the exchange of groups with methane	-44	-42
acetic acid, CC(=O)O + NC(N)c1ccccc1S = CC(=O)NC(N)c1ccccc1S + water, O	reverse of the hydrolysis of the C(=O)-N bond	-25	-19
CC(=O)NC(Nc1cncc([N+](=O)[O-])c1)c1cn[nH]n1 + water, O = CC(=O)NC(Nc1cccnc1)c1cn[nH]n1 + nitric acid, O[N+](=O)[O-]	reverse of the nitration of the aromatic ring with nitric acid	121	114
O=C(CCl)NC(Nc1cccnc1)c1cn[nH]n1 + hydrogen chloride, Cl = CC(=O)NC(Nc1cccnc1)c1cn[nH]n1 + chlorine, ClCl	reverse of the chlorination of a saturated carbon	110	105